Computed geometry (gas phase, Å, at the energy minimum)

31
C12H16N2O
H 0.14 0.46 -2.80
C -0.61 1.09 3.14
H 2.94 1.18 -4.15
C 2.05 -0.25 -2.86
H -1.27 -1.44 -1.69
H 0.25 1.60 3.57
N 0.82 -0.09 -2.31
C 0.95 -0.05 1.52
H 2.69 -0.41 -4.87
C -2.94 0.63 3.06
C 1.09 0.42 0.07
C -0.42 0.19 2.10
C -1.88 1.31 3.64
O 2.95 -0.84 -2.28
H 1.03 -1.50 -0.84
C -0.99 -0.79 -0.87
H -0.76 -2.24 0.70
C 0.51 -0.55 -0.96
N -2.79 -0.24 2.06
H -2.43 -1.87 0.31
C -1.44 -1.43 0.45
H -2.06 2.01 4.45
H 1.68 0.47 2.13
H -1.52 0.16 -1.01
H 1.32 0.70 -4.68
H 2.15 0.54 -0.17
H -3.95 0.77 3.41
H 0.61 1.40 -0.05
H 1.20 -1.11 1.57
C -1.55 -0.46 1.59
C 2.24 0.34 -4.23
SMILES: CC(=O)N[C@H]1CCc2cccnc2CC1

21
C7H10NO2P
H 3.19 2.16 -5.02
C 0.42 0.64 0.99
C -1.36 -1.59 -0.08
H -2.35 0.86 1.19
H -2.28 -2.09 -0.38
C -2.62 0.02 1.83
H -1.29 -0.64 -0.63
H 0.99 -1.14 2.04
C 2.30 0.48 -1.86
H 0.10 0.06 3.00
N 1.42 0.99 -1.07
O -0.06 1.73 0.95
O 1.28 0.13 0.03
H -3.60 -0.36 1.52
H 2.80 -0.45 -1.62
C 0.18 -0.42 2.02
P -1.41 -1.35 1.74
C 2.61 1.16 -3.06
C 2.93 1.68 -4.10
H -0.52 -2.22 -0.35
H -2.71 0.37 2.86
SMILES: C#C/C=N/OC(=O)CP(C)C

21
C7H10NO2P
H 0.71 -0.58 2.68
H 2.18 0.29 3.15
O -1.03 0.98 1.85
O -1.08 0.77 -0.42
C 1.78 -0.46 2.48
H -1.13 0.03 -4.69
C -0.49 1.07 0.79
H -3.87 -0.40 -1.41
H 1.80 -2.23 -0.07
C -2.85 -0.04 -1.43
H 2.29 -1.40 2.67
N -2.39 0.31 -0.28
P 2.12 0.02 0.74
H 0.22 -1.51 0.31
H 1.08 -1.06 -1.18
C 1.20 -1.32 -0.13
H 1.23 2.20 1.27
C -2.16 0.01 -2.67
H 1.06 1.84 -0.46
C 0.94 1.45 0.55
C -1.62 0.02 -3.75
SMILES: C#C/C=N\OC(=O)CP(C)C